Computed bonds broken and formed (gas phase, 298.15 K, bond dissociation enthalpies in kcal/mol, ±0.5 kcal/mol):

C=CCC(=O)O + chlorine (ClCl) -> hydrogen chloride (Cl) + O=C(O)CC=CCl: ΔH -29.8 kcal/mol
  broken: H-C in C=CCC(=O)O 111.3, Cl-Cl in chlorine (ClCl) 57.8
  formed: H-Cl in hydrogen chloride (Cl) 103.0, C-Cl in O=C(O)CC=CCl 95.9